Electron affinities of radicals (calculated, gas phase, 298.15 K, ±0.02 eV)

radical: anion, electron affinity (eV)
- O=C([S])C=CC(O)C(=O)O: O=C([S-])C=CC(O)C(=O)O, 3.914
- O=C(S)C=C[C](O)C(=O)O: O=C(S)C=C[C-](O)C(=O)O, 2.664
- [O]C(=O)C(O)C=CC(=O)S: O=C(S)C=CC(O)C(=O)[O-], 4.559